A relaxed molecule: computed positions (Å); atoms in the order of the SMILES, hydrogens last

CC(C)[C@@H]1O[C@H]1c1ccc(N)cc1

Aromatic bonds: C7:C8, C7:C13, C8:C9, C9:C10, C10:C12, C12:C13

Angles: C1–C2–C3 112°, C1–C2–C4 110°, C3–C2–C4 110°, C2–C4–O5 117°, C2–C4–C6 123°, O5–C4–C6 59°, C4–O5–C6 62°, C4–C6–O5 59°, C4–C6–C7 122°, O5–C6–C7 117°, C6–C7–C8 120°, C6–C7–C13 121°, C8–C7–C13 118°, C7–C8–C9 121°, C8–C9–C10 120°, C9–C10–N11 121°, C9–C10–C12 119°, N11–C10–C12 121°, C10–C12–C13 121°, C7–C13–C12 121°

Positions:
C1 2.529 1.708 -2.629
C2 2.272 1.388 -1.162
C3 3.324 0.438 -0.603
C4 0.904 0.790 -0.998
O5 -0.205 1.689 -1.092
C6 0.059 1.058 0.170
C7 -0.948 0.089 0.660
C8 -1.017 -0.230 2.013
C9 -1.927 -1.168 2.483
C10 -2.804 -1.802 1.602
N11 -3.685 -2.786 2.060
C12 -2.745 -1.475 0.245
C13 -1.830 -0.542 -0.217
H14 1.753 2.360 -3.026
H15 2.542 0.791 -3.222
H16 3.493 2.201 -2.756
H17 2.285 2.320 -0.590
H18 4.322 0.862 -0.712
H19 3.306 -0.513 -1.138
H20 3.154 0.233 0.453
H21 0.737 -0.156 -1.511
H22 0.461 1.732 0.921
H23 -0.350 0.258 2.713
H24 -1.962 -1.410 3.537
H25 -3.937 -2.692 3.029
H26 -4.502 -2.904 1.483
H27 -3.424 -1.955 -0.448
H28 -1.806 -0.280 -1.265